Electron affinities of radicals, computed (gas phase, 298.15 K, ±2 kJ/mol)

| radical | anion | electron affinity (kJ/mol) |
| --- | --- | --- |
| N#C[CH]OC(=O)C(N)C#N | N#C[CH-]OC(=O)C(N)C#N | 215.5 |
| N#CCOC(=O)[C](N)C#N | N#CCOC(=O)[C-](N)C#N | 238.2 |
| N#CCOC(=O)C([NH])C#N | N#CCOC(=O)C([NH-])C#N | 237.0 |
| N#C[CH]OC(=O)C(N)C(=O)O | N#C[CH-]OC(=O)C(N)C(=O)O | 200.4 |
| N#CCOC(=O)[C](N)C(=O)O | N#CCOC(=O)[C-](N)C(=O)O | 217.1 |
| N#CCOC(=O)C(N)C([O])=O | N#CCOC(=O)C(N)C(=O)[O-] | 414.1 |
| N#C[CH]OC(=O)C(N)C(F)(F)F | N#C[CH-]OC(=O)C(N)C(F)(F)F | 205.3 |
| N#CCOC(=O)[C](N)C(F)(F)F | N#CCOC(=O)[C-](N)C(F)(F)F | 217.7 |
| N#CCOC(=O)C([NH])C(F)(F)F | N#CCOC(=O)C([NH-])C(F)(F)F | 224.7 |